Calculated vibrations (isolated molecules, harmonic)

OB(O)c1ncon1, C2H3BN2O3:

Frequencies (harmonic, cm-1): 33, 160, 178, 350, 427, 444, 529, 606, 632, 638, 762, 893, 907, 948, 975, 979, 1019, 1136, 1220, 1310, 1393, 1451, 1527, 1570, 3279, 3877, 3882
Zero-point energy: 186 kJ/mol
Entropy at 298.15 K (vibrations below 60 cm^-1 counted as 60): 348.2 J/(mol K)
Rotational constants (GHz): 5.093, 1.513, 1.167

OB(O)c1nnc(B(O)O)[nH]1, C2H5B2N3O4:

Frequencies (harmonic, cm-1): 62, 70, 76, 126, 142, 216, 272, 368, 401, 489, 521, 551, 570, 625, 635, 639, 644, 648, 662, 748, 760, 999, 1008, 1034, 1039, 1053, 1069, 1092, 1147, 1279, 1357, 1397, 1404, 1474, 1482, 1547, 1578, 3655, 3811, 3812, 3858, 3859
Zero-point energy: 288 kJ/mol
Entropy at 298.15 K (vibrations below 60 cm^-1 counted as 60): 418.1 J/(mol K)
Rotational constants (GHz): 2.925, 0.555, 0.466

OB(O)c1nnc(B(O)OCN[C@@]23CCCC[C@@H]2CS3)s1, C10H17B2N3O4S2:

Frequencies (harmonic, cm-1): 12, 29, 30, 44, 73, 81, 83, 96, 124, 158, 166, 172, 215, 222, 245, 293, 302, 328, 348, 355, 375, 397, 428, 440, 465, 468, 499, 519, 545, 560, 582, 590, 594, 632, 648, 654, 675, 687, 695, 696, 731, 780, 811, 814, 859, 894, 908, 926, 938, 975, 1002, 1012, 1041, 1045, 1058, 1062, 1067, 1086, 1095, 1104, 1121, 1136, 1157, 1175, 1204, 1209, 1236, 1257, 1285, 1308, 1312, 1338, 1345, 1349, 1361, 1371, 1374, 1387, 1394, 1412, 1447, 1462, 1480, 1483, 1487, 1490, 1492, 1496, 1503, 1515, 1531, 3020, 3022, 3033, 3039, 3065, 3067, 3073, 3080, 3082, 3087, 3094, 3139, 3150, 3608, 3807, 3856, 3858
Zero-point energy: 783 kJ/mol
Entropy at 298.15 K (vibrations below 60 cm^-1 counted as 60): 622.1 J/(mol K)
Rotational constants (GHz): 0.495, 0.126, 0.120

OB(O)c1nnc[nH]1, C2H4BN3O2:

Frequencies (harmonic, cm-1): 91, 124, 163, 332, 441, 529, 592, 597, 638, 644, 687, 748, 854, 966, 997, 1032, 1046, 1061, 1112, 1196, 1290, 1410, 1417, 1468, 1503, 1578, 3279, 3668, 3810, 3860
Zero-point energy: 222 kJ/mol
Entropy at 298.15 K (vibrations below 60 cm^-1 counted as 60): 347.3 J/(mol K)
Rotational constants (GHz): 5.046, 1.521, 1.169

OB(O)c1noc2nccc(Cc3cccc4ccccc34)c12, C17H13BN2O3:

Frequencies (harmonic, cm-1): 14, 28, 47, 50, 77, 110, 145, 171, 177, 182, 232, 263, 288, 301, 312, 372, 420, 430, 473, 501, 508, 516, 526, 546, 550, 561, 576, 595, 605, 626, 636, 654, 699, 718, 728, 735, 753, 794, 802, 807, 816, 847, 857, 876, 890, 924, 946, 963, 972, 989, 992, 999, 1016, 1030, 1038, 1049, 1070, 1078, 1098, 1124, 1161, 1179, 1186, 1216, 1240, 1262, 1269, 1286, 1294, 1313, 1328, 1360, 1386, 1409, 1412, 1427, 1434, 1455, 1465, 1479, 1499, 1506, 1535, 1553, 1623, 1630, 1642, 1646, 1672, 3054, 3096, 3171, 3176, 3180, 3181, 3185, 3197, 3201, 3206, 3207, 3813, 3846
Zero-point energy: 721 kJ/mol
Entropy at 298.15 K (vibrations below 60 cm^-1 counted as 60): 566.5 J/(mol K)
Rotational constants (GHz): 0.454, 0.159, 0.146

OB(O)c1scc(S)c1[C@@H](O)[C@@H]1CC[C@@H]2OCS[C@@H]2CCS1, C13H19BO4S4:

Frequencies (harmonic, cm-1): 15, 24, 38, 54, 59, 66, 86, 126, 141, 167, 179, 182, 200, 205, 210, 227, 256, 266, 272, 284, 297, 313, 330, 376, 384, 414, 416, 443, 453, 486, 490, 501, 510, 531, 547, 559, 571, 635, 656, 677, 711, 736, 741, 754, 778, 781, 784, 803, 847, 890, 898, 925, 940, 957, 968, 976, 1002, 1006, 1020, 1034, 1051, 1068, 1086, 1097, 1104, 1114, 1124, 1126, 1163, 1188, 1198, 1213, 1215, 1246, 1252, 1265, 1288, 1312, 1317, 1324, 1345, 1349, 1353, 1366, 1380, 1385, 1390, 1395, 1416, 1429, 1446, 1459, 1462, 1481, 1485, 1503, 1517, 1560, 2670, 2967, 3024, 3031, 3037, 3045, 3058, 3060, 3075, 3088, 3090, 3095, 3111, 3122, 3139, 3250, 3739, 3851, 3879
Zero-point energy: 837 kJ/mol
Entropy at 298.15 K (vibrations below 60 cm^-1 counted as 60): 656.3 J/(mol K)
Rotational constants (GHz): 0.357, 0.126, 0.116